**Geometry and vibrations, computed (gas phase, Å, at the energy minimum)**

CC[C@@H]1CCN[C@@H]2CCCC[C@@H]12, C11H21N:

33
C11H21N
C 0.8170 -0.5775 -0.7025
C -2.1535 0.7246 1.4218
H -0.8760 -0.9941 1.4187
H -1.8883 -2.4865 -1.7307
C -1.2637 -0.2626 0.6839
H 1.2200 -1.2896 0.0317
H -0.5079 2.9423 1.2200
C 2.8870 -0.8780 -2.1804
C -0.0488 0.4325 0.0646
H 1.1415 0.4548 1.8541
H 2.6124 0.6081 -0.6725
H 0.5351 -2.1523 -2.1602
H -2.8739 -1.3177 0.0448
H 2.3753 -1.3050 -3.0409
C -1.3823 1.4644 2.5062
C -1.2555 -1.9793 -1.0026
H -2.5508 1.4361 0.6929
H -3.0075 0.1940 1.8516
H 1.5618 1.7215 0.7158
H 0.4075 2.6627 2.6912
C -0.0496 -1.3629 -1.6870
H -1.0509 0.7527 3.2682
C 1.9977 0.0896 -1.4084
C -0.1679 2.1640 1.9096
C 0.7208 1.1832 1.1514
H -2.0312 2.1847 3.0063
H -0.3960 -0.6877 -2.4750
H 3.2090 -1.7017 -1.5410
H -0.4376 1.1609 -0.6592
H -0.9058 -2.7346 -0.2801
N -2.0302 -0.9298 -0.3582
H 1.6118 0.8568 -2.0871
H 3.7803 -0.3739 -2.5470

Vibrational wavenumbers, cm⁻¹: 70, 86, 135, 164, 193, 238, 284, 297, 311, 365, 382, 408, 416, 445, 479, 528, 547, 576, 769, 795, 817, 846, 861, 875, 895, 914, 934, 953, 999, 1014, 1020, 1048, 1072, 1074, 1092, 1108, 1113, 1122, 1165, 1170, 1188, 1196, 1210, 1235, 1260, 1276, 1284, 1298, 1320, 1324, 1342, 1344, 1359, 1368, 1374, 1380, 1386, 1396, 1400, 1406, 1416, 1426, 1482, 1486, 1490, 1492, 1496, 1496, 1507, 1507, 1510, 1518, 2880, 2929, 2972, 2994, 3010, 3019, 3021, 3021, 3024, 3028, 3035, 3065, 3073, 3074, 3079, 3080, 3088, 3094, 3106, 3121, 3514
Zero-point energy: 813.3 kJ/mol
Entropy at 298.15 K (vibrations below 60 cm^-1 counted as 60): 435.2 J/(mol K)
Rotational constants (GHz): 1.394, 0.707, 0.495

CC[C@@H]1CCN[C@@H]2CCCC[C@H]12, C11H21N:

33
C11H21N
H 1.5821 1.9819 3.0322
H 0.5162 -3.3997 -1.2528
H -0.4271 -1.7757 -2.9452
N -1.5504 1.2798 0.6445
C -0.0464 0.6835 2.4772
H 0.8580 -0.6544 -2.5726
H -1.2765 -1.6745 -0.6642
H -2.1162 1.7208 1.3588
H 0.6516 -1.2600 0.6609
H 1.9916 0.1649 -0.8342
C -0.7891 0.1866 1.2431
C -2.3998 0.8106 -0.4424
H 0.8487 1.4860 -0.6351
C 1.1169 -2.6114 -1.7090
H -3.0991 0.0277 -0.1059
H -0.9227 1.0471 -1.9751
C 1.2822 0.6163 -0.1381
C 0.1775 -0.3865 0.1980
H 0.5999 2.5805 1.7012
H 0.3971 -0.1803 2.9805
C 0.2388 -1.4460 -2.1437
H -2.1582 -0.1477 -2.3522
C 2.0172 1.0772 1.1172
C 1.0505 1.6826 2.1275
H 2.5255 0.2209 1.5733
H 2.7908 1.7996 0.8524
H -1.4647 -0.6320 1.5467
H -2.9919 1.6483 -0.8105
C -0.6225 -0.8682 -1.0234
H 1.6447 -3.0429 -2.5585
C -1.5284 0.2437 -1.5500
H 1.8647 -2.3014 -0.9794
H -0.7609 1.1232 3.1787

Vibrational wavenumbers, cm⁻¹: 93, 116, 162, 165, 201, 226, 269, 300, 328, 344, 376, 394, 454, 462, 479, 563, 592, 647, 760, 795, 801, 845, 852, 871, 897, 911, 929, 948, 990, 1004, 1024, 1033, 1058, 1062, 1073, 1086, 1110, 1139, 1143, 1163, 1178, 1195, 1212, 1244, 1261, 1280, 1288, 1296, 1320, 1325, 1341, 1348, 1366, 1374, 1381, 1387, 1392, 1400, 1404, 1409, 1416, 1428, 1475, 1486, 1487, 1492, 1497, 1500, 1504, 1508, 1510, 1515, 2904, 2926, 2975, 3006, 3009, 3018, 3026, 3032, 3034, 3039, 3041, 3058, 3062, 3070, 3076, 3080, 3086, 3091, 3106, 3113, 3513
Zero-point energy: 814.4 kJ/mol
Entropy at 298.15 K (vibrations below 60 cm^-1 counted as 60): 427.2 J/(mol K)
Rotational constants (GHz): 1.266, 0.809, 0.584

CC[C@@H]1CCN[C@H]2CCCC[C@@H]12, C11H21N:

33
C11H21N
C 1.4574 -2.8761 1.2713
C -0.4237 -0.1821 -0.8639
H -2.9013 1.4808 0.6164
H 2.2415 1.6102 -2.2132
C -1.2616 1.0546 -0.5130
H -1.0269 3.0853 0.1548
H 1.2996 3.3931 -0.7266
H 0.1098 0.5260 -2.8109
H 2.0485 -2.2060 1.8978
H 0.8288 -0.1799 0.9022
H 0.2495 -2.8030 -0.5121
C -1.0202 -1.1481 1.3581
H 1.7402 -1.8900 -0.6018
H 2.1021 -3.6984 0.9639
H 0.1763 2.9339 -1.9947
H 0.1085 1.9733 0.8963
C -1.8206 0.1050 1.6630
H 1.2346 -0.6537 -2.1836
C 0.6318 0.2092 -1.9025
H -1.6831 -1.8905 0.9030
C 0.1352 -0.8631 0.3973
H -2.6774 -0.1403 2.2907
C 1.5197 1.3581 -1.4349
H -1.1894 0.8004 2.2349
N -2.3213 0.6756 0.4189
H -1.7590 1.3750 -1.4348
H -0.6447 -1.5664 2.2925
H -1.1093 -0.9025 -1.3238
H 0.6640 -3.2948 1.8876
C 0.6719 2.5766 -1.0865
H 2.0976 1.0528 -0.5582
C 0.9071 -2.1381 0.0568
C -0.3854 2.2230 -0.0451

Vibrational wavenumbers, cm⁻¹: 69, 97, 151, 160, 196, 251, 280, 288, 339, 378, 388, 402, 436, 459, 480, 526, 606, 627, 763, 784, 801, 817, 860, 874, 875, 916, 925, 945, 986, 1004, 1020, 1042, 1054, 1062, 1085, 1087, 1105, 1115, 1148, 1176, 1187, 1191, 1210, 1233, 1260, 1269, 1290, 1293, 1319, 1329, 1340, 1346, 1353, 1369, 1373, 1385, 1389, 1395, 1396, 1413, 1416, 1424, 1483, 1488, 1493, 1494, 1497, 1500, 1507, 1511, 1517, 1519, 2954, 2997, 3006, 3012, 3016, 3019, 3022, 3025, 3028, 3031, 3035, 3068, 3071, 3074, 3075, 3082, 3087, 3092, 3106, 3122, 3519
Zero-point energy: 814.7 kJ/mol
Entropy at 298.15 K (vibrations below 60 cm^-1 counted as 60): 431.0 J/(mol K)
Rotational constants (GHz): 1.212, 0.831, 0.578